**Interaction energies, calculated (gas phase, molecules kept rigid in the shapes that they have in contact, zero with the same shapes far apart, from a machine-learned potential, ±0.4 kJ/mol)**

**Cl and FF, Cl···F**

distance (Å),interaction energy (kJ/mol)
3.24,0.0
3.44,-2.4
3.64,-3.0
3.84,-2.7
4.04,-2.3
4.34,-1.7
4.64,-1.2
5.14,-0.6
5.64,-0.4
6.64,-0.1
7.64,0.0
9.64,0.0

**C[NH3+] and C#N, H···N**

distance (Å),interaction energy (kJ/mol)
1.41,-48.3
1.61,-77.3
1.81,-83.6
2.01,-80.2
2.21,-73.0
2.51,-61.3
2.81,-51.1
3.31,-38.7
3.81,-30.5
4.81,-20.6
5.81,-14.9
7.81,-9.0

**NC/C=C/S and N#Cc1ccccc1, S···C**

distance (Å),interaction energy (kJ/mol)
3.37,-14.4
3.57,-20.6
3.77,-22.1
3.97,-21.2
4.17,-19.2
4.47,-15.7
4.77,-12.5
5.27,-8.3
5.77,-5.6
6.77,-2.8
7.77,-1.5
9.77,-0.6